Calculated positions (Å), relaxed molecules. Atoms in the order of the SMILES, hydrogens last

C[S@@](=O)[C@@H]1C[C@H]1c1ccc(C(F)(F)F)cc1

atom x y z
C1 -3.328 -2.324 2.351
S2 -3.208 -1.494 0.764
O3 -4.071 -0.291 0.850
C4 -1.530 -0.912 0.979
C5 -1.303 0.306 1.825
C6 -1.196 0.403 0.331
C7 0.114 0.564 -0.359
C8 1.172 1.249 0.238
C9 2.385 1.393 -0.423
C10 2.546 0.854 -1.695
C11 3.861 1.036 -2.390
F12 4.090 2.325 -2.683
F13 3.931 0.354 -3.535
F14 4.883 0.633 -1.623
C15 1.498 0.177 -2.307
C16 0.290 0.035 -1.638
H17 -3.143 -1.594 3.136
H18 -4.337 -2.721 2.428
H19 -2.602 -3.134 2.387
H20 -0.784 -1.696 0.963
H21 -2.177 0.760 2.269
H22 -0.398 0.325 2.414
H23 -2.044 0.886 -0.141
H24 1.044 1.679 1.221
H25 3.201 1.923 0.046
H26 1.627 -0.238 -3.296
H27 -0.526 -0.496 -2.110

Bonds of each atom but hydrogen, with their lengths:
C1: S2 1.795, H17 1.088, H18 1.087, H19 1.088
S2: C1 1.795, O3 1.483, C4 1.789
O3: S2 1.483
C4: S2 1.789, C5 1.500, C6 1.504, H20 1.082
C5: C4 1.500, C6 1.501, H21 1.080, H22 1.080
C6: C4 1.504, C5 1.501, C7 1.489, H23 1.084
C7: C6 1.489, C8 1.395, C16 1.395
C8: C7 1.395, C9 1.389, H24 1.081
C9: C8 1.389, C10 1.391, H25 1.080
C10: C9 1.391, C11 1.498, C15 1.390
C11: C10 1.498, F12 1.342, F13 1.335, F14 1.340
F12: C11 1.342
F13: C11 1.335
F14: C11 1.340
C15: C10 1.390, C16 1.388, H26 1.080
C16: C7 1.395, C15 1.388, H27 1.082

CC(=O)O/C=C\[C@@H]1C[C@H]1P(C)C

atom x y z
C1 -2.397 -2.673 2.861
C2 -2.865 -2.215 1.516
O3 -3.791 -2.665 0.899
O4 -2.085 -1.194 1.071
C5 -2.403 -0.651 -0.162
C6 -1.658 0.332 -0.662
C7 -0.478 0.921 -0.012
C8 -0.140 2.364 -0.266
C9 0.716 1.287 -0.875
P10 2.370 0.989 -0.196
C11 2.666 -0.691 -0.876
C12 3.368 1.970 -1.385
H13 -1.349 -2.961 2.807
H14 -3.002 -3.510 3.187
H15 -2.477 -1.853 3.572
H16 -3.265 -1.081 -0.645
H17 -1.951 0.720 -1.629
H18 -0.248 0.542 0.974
H19 0.271 2.929 0.557
H20 -0.792 2.915 -0.927
H21 0.585 1.119 -1.940
H22 3.696 -0.990 -0.679
H23 2.487 -0.731 -1.952
H24 2.006 -1.402 -0.381
H25 4.427 1.784 -1.211
H26 3.180 3.031 -1.227
H27 3.129 1.717 -2.420

Bonds of each atom but hydrogen, with their lengths:
C1: C2 1.496, H13 1.088, H14 1.083, H15 1.088
C2: C1 1.496, O3 1.200, O4 1.360
O3: C2 1.200
O4: C2 1.360, C5 1.384
C5: O4 1.384, C6 1.331, H16 1.078
C6: C5 1.331, C7 1.470, H17 1.082
C7: C6 1.470, C8 1.504, C9 1.518, H18 1.081
C8: C7 1.504, C9 1.505, H19 1.080, H20 1.080
C9: C7 1.518, C8 1.505, P10 1.813, H21 1.086
P10: C9 1.813, C11 1.836, C12 1.836
C11: P10 1.836, H22 1.090, H23 1.092, H24 1.089
C12: P10 1.836, H25 1.089, H26 1.089, H27 1.092